Computed bond lengths and angles (isolated molecules, atoms numbered as in the SMILES, hydrogens last)

FC(F)(F)[C@H]1C[C@H]2CC[C@@H]3CCCCC[C@@H]3[C@H]2C1

bond: length (Å)
F1-C2: 1.343
C2-F3: 1.341
C2-F4: 1.341
C2-C5: 1.502
C5-C6: 1.536
C6-C7: 1.529
C7-C8: 1.522
C8-C9: 1.522
C9-C10: 1.530
C10-C11: 1.536
C11-C12: 1.527
C12-C13: 1.526
C13-C14: 1.530
C14-C15: 1.531
C15-C16: 1.540
C16-C17: 1.539
C17-C18: 1.541
C18-C5: 1.550
C17-C7: 1.536
C16-C10: 1.536

angle: value (degrees)
F1-C2-F3: 106.8
F1-C2-F4: 106.7
F1-C2-C5: 112.6
F3-C2-F4: 107.0
F3-C2-C5: 111.6
F4-C2-C5: 111.8
C2-C5-C6: 112.7
C2-C5-C18: 112.8
C6-C5-C18: 106.2
C5-C6-C7: 103.3
C6-C7-C8: 115.8
C6-C7-C17: 103.2
C8-C7-C17: 113.9
C7-C8-C9: 111.7

FC(F)(F)C1C[C@H]2CCC[C@@H]2C1

bond: length (Å)
F1-C2: 1.343
C2-F3: 1.341
C2-F4: 1.341
C2-C5: 1.503
C5-C6: 1.560
C6-C7: 1.519
C7-C8: 1.518
C8-C9: 1.558
C9-C10: 1.558
C10-C11: 1.518
C11-C12: 1.518
C12-C5: 1.556
C11-C7: 1.519

angle: value (degrees)
F1-C2-F3: 106.7
F1-C2-F4: 106.9
F1-C2-C5: 112.3
F3-C2-F4: 107.0
F3-C2-C5: 111.8
F4-C2-C5: 111.7
C2-C5-C6: 111.9
C2-C5-C12: 111.8
C6-C5-C12: 106.9
C5-C6-C7: 103.0
C6-C7-C8: 125.5
C6-C7-C11: 103.0
C8-C7-C11: 102.6
C7-C8-C9: 102.7

FC(F)(F)[C@H]1C[C@@H]2CCC[C@@H]2C1

bond: length (Å)
F1-C2: 1.341
C2-F3: 1.341
C2-F4: 1.341
C2-C5: 1.502
C5-C6: 1.530
C6-C7: 1.534
C7-C8: 1.537
C8-C9: 1.526
C9-C10: 1.526
C10-C11: 1.537
C11-C12: 1.533
C12-C5: 1.530
C11-C7: 1.564

angle: value (degrees)
F1-C2-F3: 106.8
F1-C2-F4: 107.0
F1-C2-C5: 111.7
F3-C2-F4: 106.8
F3-C2-C5: 112.5
F4-C2-C5: 111.7
C2-C5-C6: 113.8
C2-C5-C12: 113.7
C6-C5-C12: 103.2
C5-C6-C7: 103.6
C6-C7-C8: 114.3
C6-C7-C11: 105.8
C8-C7-C11: 105.2
C7-C8-C9: 104.3

FC(F)(F)[C@@H]1C[C@@H]2CCC[C@@H]2C1

bond: length (Å)
F1-C2: 1.341
C2-F3: 1.341
C2-F4: 1.341
C2-C5: 1.502
C5-C6: 1.527
C6-C7: 1.536
C7-C8: 1.535
C8-C9: 1.529
C9-C10: 1.529
C10-C11: 1.535
C11-C12: 1.536
C12-C5: 1.527
C11-C7: 1.564

angle: value (degrees)
F1-C2-F3: 106.9
F1-C2-F4: 106.9
F1-C2-C5: 112.5
F3-C2-F4: 106.9
F3-C2-C5: 111.7
F4-C2-C5: 111.7
C2-C5-C6: 114.0
C2-C5-C12: 113.9
C6-C5-C12: 102.6
C5-C6-C7: 103.9
C6-C7-C8: 113.8
C6-C7-C11: 105.4
C8-C7-C11: 105.5
C7-C8-C9: 104.0